**Conformers, calculated (gas phase, atoms numbered as in the SMILES, hydrogens last, ±0.004 eV)**

**C#C[C@@H]1C=C[C@@H](CN)C=C1**

conformer	shape	relative energy (eV)
1	C5-C6-C7-N8 62°; C6-C7-N8-H18 -58°	0.000
2	C5-C6-C7-N8 -64°; C6-C7-N8-H18 171°	0.056
3	C5-C6-C7-N8 -62°; C6-C7-N8-H18 -57°	0.059
4	C5-C6-C7-N8 61°; C6-C7-N8-H18 179°	0.061

**C#C[C@@H]1C=C[C@@H](N(C)C)C=C1**

conformer	shape	relative energy (eV)
1	C5-C6-N7-C8 -70°	0.000
2	C5-C6-N7-C8 -58°	0.123

**C#C[C@@H]1C=C[C@@H](OC)C=C1**

conformer	shape	relative energy (eV)
1	C5-C6-O7-C8 63°	0.000
2	C5-C6-O7-C8 -77°	0.045

**C#C[C@@H]1C=C[C@H](S)C=C1**

conformer	shape	relative energy (eV)
1	C5-C6-S7-H15 -63°	0.000
2	C5-C6-S7-H15 74°	0.081

17
C#C[C@@H]1C=C[C@H](S)C=C1 conformer 1, 0.000 eV
C 2.618 -0.058 1.908
C 1.767 0.435 1.211
C 0.724 1.019 0.356
C -0.637 0.807 0.964
C -1.618 0.143 0.356
C -1.470 -0.495 -0.986
S -1.724 -2.310 -0.863
C -0.164 -0.194 -1.642
C 0.822 0.471 -1.042
H 3.369 -0.494 2.519
H 0.916 2.098 0.316
H -0.793 1.220 1.952
H -2.572 0.016 0.849
H -2.294 -0.194 -1.637
H -0.676 -2.524 -0.058
H -0.028 -0.572 -2.647
H 1.760 0.632 -1.557

17
C#C[C@@H]1C=C[C@H](S)C=C1 conformer 2, 0.081 eV
C 1.446 2.195 -2.172
C 0.721 1.808 -1.291
C -0.162 1.336 -0.215
C 0.641 0.766 0.923
C 0.478 -0.471 1.389
C -0.499 -1.448 0.824
S 0.367 -2.916 0.124
C -1.335 -0.872 -0.273
C -1.178 0.362 -0.746
H 2.088 2.535 -2.946
H -0.699 2.217 0.156
H 1.386 1.417 1.360
H 1.092 -0.818 2.211
H -1.148 -1.839 1.608
H 0.694 -3.468 1.298
H -2.090 -1.521 -0.698
H -1.806 0.716 -1.553

**C#C[C@@H]1C=C[C@@H](S)C=C1**

conformer	shape	relative energy (eV)
1	C5-C6-S7-H15 63°	0.000
2	C5-C6-S7-H15 -163°	0.065

17
C#C[C@@H]1C=C[C@@H](S)C=C1 conformer 1, 0.000 eV
C -3.466 -0.383 -0.096
C -2.292 -0.432 -0.366
C -0.859 -0.486 -0.685
C -0.109 -1.246 0.376
C 0.938 -0.753 1.034
C 1.503 0.606 0.785
S 3.275 0.499 0.321
C 0.737 1.386 -0.232
C -0.311 0.899 -0.895
H -4.498 -0.337 0.147
H -0.769 -1.037 -1.630
H -0.471 -2.241 0.600
H 1.437 -1.354 1.784
H 1.550 1.165 1.723
H 3.071 -0.190 -0.808
H 1.085 2.390 -0.433
H -0.822 1.513 -1.625

17
C#C[C@@H]1C=C[C@@H](S)C=C1 conformer 2, 0.065 eV
C -2.878 -1.260 1.653
C -1.913 -0.589 1.385
C -0.738 0.223 1.041
C -0.963 0.949 -0.258
C -0.113 0.906 -1.282
C 1.168 0.138 -1.259
S 2.530 1.360 -1.473
C 1.350 -0.659 -0.011
C 0.505 -0.624 1.018
H -3.728 -1.850 1.890
H -0.628 0.971 1.835
H -1.878 1.520 -0.338
H -0.332 1.456 -2.188
H 1.216 -0.510 -2.136
H 3.474 0.477 -1.818
H 2.233 -1.284 0.043
H 0.695 -1.225 1.897

**C#C[C@@H]1C=C[C@H](c2ccc(OC)cc2)C=C1**

conformer	shape	relative energy (eV)
1	C5-C6-C7-C8 -62°; C9-C10-O11-C12 -180°	0.000
2	C5-C6-C7-C8 -62°; C9-C10-O11-C12 -180°	0.001
3	C5-C6-C7-C8 118°; C9-C10-O11-C12 180°	0.004
4	C5-C6-C7-C8 127°; C9-C10-O11-C12 -180°	0.006